Conformers (calculated, isolated molecules, atoms numbered as in the SMILES, hydrogens last, from a machine-learned potential, ±0.4 kJ/mol)

C=CO[C@H](/C=C/OC)[C@H]1CO1

conformer: shape | energy above the lowest (kJ/mol)
- 1: C1-C2-O3-C4 -7°; C2-O3-C4-C5 -156°; O3-C4-C5-C6 115°; C5-C6-O7-C8 1°; O3-C4-C9-C10 -4° | 0.00
- 2: C1-C2-O3-C4 2°; C2-O3-C4-C5 -78°; O3-C4-C5-C6 137°; C5-C6-O7-C8 0°; O3-C4-C9-C10 111° | 1.24
- 3: C1-C2-O3-C4 -178°; C2-O3-C4-C5 -171°; O3-C4-C5-C6 120°; C5-C6-O7-C8 1°; O3-C4-C9-C10 -153° | 2.20
- 4: C1-C2-O3-C4 -175°; C2-O3-C4-C5 -67°; O3-C4-C5-C6 119°; C5-C6-O7-C8 0°; O3-C4-C9-C10 -12° | 2.70
- 5: C1-C2-O3-C4 -2°; C2-O3-C4-C5 -155°; O3-C4-C5-C6 3°; C5-C6-O7-C8 0°; O3-C4-C9-C10 94° | 4.44

C=CO[C@H](/C=C/OC)[C@@H]1CO1

- 1: C1-C2-O3-C4 8°; C2-O3-C4-C5 -83°; O3-C4-C5-C6 -4°; C5-C6-O7-C8 1°; O3-C4-C9-C10 -97° | 0.00
- 2: C1-C2-O3-C4 -175°; C2-O3-C4-C5 -66°; O3-C4-C5-C6 124°; C5-C6-O7-C8 0°; O3-C4-C9-C10 -90° | 1.52
- 3: C1-C2-O3-C4 173°; C2-O3-C4-C5 -79°; O3-C4-C5-C6 -5°; C5-C6-O7-C8 1°; O3-C4-C9-C10 -96° | 3.32
- 4: C1-C2-O3-C4 0°; C2-O3-C4-C5 -157°; O3-C4-C5-C6 5°; C5-C6-O7-C8 1°; O3-C4-C9-C10 -110° | 4.00
- 5: C1-C2-O3-C4 -159°; C2-O3-C4-C5 -161°; O3-C4-C5-C6 5°; C5-C6-O7-C8 0°; O3-C4-C9-C10 -99° | 4.31

C=CO[C@H](/C=C\OC)[C@@H]1CO1

- 1: C1-C2-O3-C4 1°; C2-O3-C4-C5 -79°; O3-C4-C5-C6 127°; C5-C6-O7-C8 -168°; O3-C4-C9-C10 19° | 0.00
- 2: C1-C2-O3-C4 -1°; C2-O3-C4-C5 -77°; O3-C4-C5-C6 125°; C5-C6-O7-C8 -174°; O3-C4-C9-C10 -94° | 0.08
- 3: C1-C2-O3-C4 176°; C2-O3-C4-C5 -70°; O3-C4-C5-C6 113°; C5-C6-O7-C8 179°; O3-C4-C9-C10 157° | 4.13
- 4: C1-C2-O3-C4 -177°; C2-O3-C4-C5 -158°; O3-C4-C5-C6 151°; C5-C6-O7-C8 -164°; O3-C4-C9-C10 19° | 4.93
- 5: C1-C2-O3-C4 -11°; C2-O3-C4-C5 -147°; O3-C4-C5-C6 148°; C5-C6-O7-C8 -162°; O3-C4-C9-C10 26° | 7.27

C=CO[C@H](/C=C\OC)CC#N

- 1: C1-C2-O3-C4 -2°; C2-O3-C4-C5 -76°; O3-C4-C5-C6 127°; C5-C6-O7-C8 -172°; O3-C4-C9-C10 66° | 0.00
- 2: C1-C2-O3-C4 0°; C2-O3-C4-C5 -159°; O3-C4-C5-C6 146°; C5-C6-O7-C8 149°; O3-C4-C9-C10 -178° | 2.10
- 3: C1-C2-O3-C4 180°; C2-O3-C4-C5 -68°; O3-C4-C5-C6 145°; C5-C6-O7-C8 148°; O3-C4-C9-C10 -177° | 4.10
- 4: C1-C2-O3-C4 169°; C2-O3-C4-C5 -67°; O3-C4-C5-C6 115°; C5-C6-O7-C8 -176°; O3-C4-C9-C10 67° | 6.92
- 5: C1-C2-O3-C4 -157°; C2-O3-C4-C5 -161°; O3-C4-C5-C6 147°; C5-C6-O7-C8 150°; O3-C4-C9-C10 -179° | 7.08